# Isomers, calculated (gas phase, 298.15 K)

## C9H16O2S (±0.2 kcal/mol)

isomer: relative enthalpy (kcal/mol)
CS[C@H]1C[C@@H](C(C)(C)C)C(=O)O1: 0.7
CS[C@H]1C[C@H](C(C)(C)C)C(=O)O1: 0.0

## C5H6O2S (±0.18 kcal/mol)

C=C/C=C(\S)C(=O)O: 0.0
C=C/C=C(/S)C(=O)O: 3.9

## C13H13NO4 (±0.3 kcal/mol)

C#C[C@H]1O[C@@]1(O)CNc1cccc(C(=O)OC)c1: 0.4
C#C[C@H]1O[C@]1(O)CNc1cccc(C(=O)OC)c1: 0.0

## C10H14N6O2S2 (±0.3 kcal/mol)

O=S(=O)(N[C@H]1C[C@@H]1CCCc1nn[nH]n1)c1cnsc1: 0.0
O=S(=O)(N[C@H]1C[C@H]1CCCc1nn[nH]n1)c1cnsc1: 0.3

## C10H10ClNO4 (±0.7 kcal/mol)

O=C(O)[C@H](Cl)CCc1ccc([N+](=O)[O-])cc1: 71.6
O=C(Cc1ccc([N+](=O)[O-])cc1)C[C@H](O)Cl: 84.1
CC(=O)O[C@H](CCl)c1ccc([N+](=O)[O-])cc1: 77.0
O=C(O)C[C@H](Nc1ccc(Cl)cc1)C(=O)O: 0.0

## C7H11F3 (±0.2 kcal/mol)

CC[C@H]1CC[C@@H]1C(F)(F)F: 0.0
CC[C@H]1CC[C@H]1C(F)(F)F: 2.0

## C14H19F3N2O2S (±0.3 kcal/mol)

CN1C[C@H](S(=O)(=O)Nc2ccccc2)CC[C@@]1(C)C(F)(F)F: 0.4
CN1C[C@H](S(=O)(=O)Nc2ccccc2)CC[C@]1(C)C(F)(F)F: 0.0

## C14H18N2O2S (±0.3 kcal/mol)

CCO[C@]1(NO)CCCS[C@H]1C#Cc1cccnc1: 4.0
CCO[C@]1(NO)CCCS[C@@H]1C#Cc1cccnc1: 0.0